# Bond lengths and angles, calculated (gas phase, atoms numbered as in the SMILES, hydrogens last)

## C=C/C=C(/C(=O)C(C)C)[S@](C)=O

bond: length (Å)
C1=C2: 1.341
C2-C3: 1.450
C3=C4: 1.350
C4-C5: 1.486
C5=O6: 1.220
C5-C7: 1.520
C7-C8: 1.532
C7-C9: 1.522
C4-S10: 1.804
S10-C11: 1.801
S10=O12: 1.483
C1-H13: 1.083
C1-H14: 1.080
C2-H15: 1.078
C3-H16: 1.086
C7-H17: 1.091
C8-H18: 1.090
C8-H19: 1.089
C8-H20: 1.089
C9-H21: 1.088
C9-H22: 1.089
C9-H23: 1.089
C11-H24: 1.087
C11-H25: 1.086
C11-H26: 1.088

angle: value (degrees)
C1-C2-C3: 119.8
C2-C3-C4: 129.5
C3-C4-C5: 122.9
C3-C4-S10: 124.8
C5-C4-S10: 112.2
C4-C5-O6: 118.6
C4-C5-C7: 120.6
O6-C5-C7: 120.7
C5-C7-C8: 108.7
C5-C7-C9: 110.3
C8-C7-C9: 110.8
C4-S10-C11: 96.3
C4-S10-O12: 109.2
C11-S10-O12: 105.5

## CC[N@]1C[C@@H]1C(F)F

bond: length (Å)
C1-C2: 1.515
C2-N3: 1.461
N3-C4: 1.455
C4-C5: 1.484
C5-C6: 1.492
C6-F7: 1.359
C6-F8: 1.361
C5-N3: 1.456
C1-H9: 1.089
C1-H10: 1.088
C1-H11: 1.090
C2-H12: 1.097
C2-H13: 1.090
C4-H14: 1.085
C4-H15: 1.079
C5-H16: 1.083
C6-H17: 1.087

angle: value (degrees)
C1-C2-N3: 109.1
C2-N3-C4: 116.3
C2-N3-C5: 119.1
C4-N3-C5: 61.3
N3-C4-C5: 59.4
C4-C5-C6: 119.2
C4-C5-N3: 59.4
C6-C5-N3: 121.7
C5-C6-F7: 109.1
C5-C6-F8: 110.1
F7-C6-F8: 106.8

## C[C@H](c1cccnc1NN)[C@H]1CCCc2c(ccc3nn[nH]c23)C1

bond: length (Å)
C1-C2: 1.526
C2-C3: 1.512
C3:C4: 1.382
C4:C5: 1.397
C5:C6: 1.378
C6:N7: 1.340
N7:C8: 1.328
C8-N9: 1.388
N9-N10: 1.413
C2-C11: 1.551
C11-C12: 1.528
C12-C13: 1.526
C13-C14: 1.533
C14-C15: 1.503
C15:C16: 1.389
C16:C17: 1.417
C17:C18: 1.378
C18:C19: 1.398
C19:N20: 1.378
N20:N21: 1.289
N21:N22: 1.355
N22:C23: 1.361
C16-C24: 1.505
C8:C3: 1.420
C24-C11: 1.538
C23:C15: 1.402
C23:C19: 1.397
C1-H25: 1.088
C1-H26: 1.090
C1-H27: 1.089
C2-H28: 1.097
C4-H29: 1.081
C5-H30: 1.079
C6-H31: 1.082
N9-H32: 1.005
N10-H33: 1.012
N10-H34: 1.016
C11-H35: 1.093
C12-H36: 1.094
C12-H37: 1.094
C13-H38: 1.092
C13-H39: 1.093
C14-H40: 1.091
C14-H41: 1.094
C17-H42: 1.082
C18-H43: 1.080
N22-H44: 1.003
C24-H45: 1.091
C24-H46: 1.095

angle: value (degrees)
C1-C2-C3: 112.9
C1-C2-C11: 112.7
C3-C2-C11: 110.4
C2-C3-C4: 123.1
C2-C3-C8: 120.8
C4-C3-C8: 116.1
C3-C4-C5: 120.8
C4-C5-C6: 117.9
C5-C6-N7: 123.3
C6-N7-C8: 118.1
N7-C8-N9: 116.4
N7-C8-C3: 123.8
N9-C8-C3: 119.8
C8-N9-N10: 119.2